# Computed bond dissociation enthalpies (isolated molecules, 298.15 K, some bonds left out, from a machine-learned potential, ±2 kJ/mol)

## CC(=O)Oc1nc2ccc(S)cc2[nH]1

{"bond": "C-H", "radicals_formed": "CC(=O)Oc1nc2[c]cc(S)cc2[nH]1 + [H] (hydrogen atom)", "bond_dissociation_enthalpy_kj_per_mol": 479}
{"bond": "C-H", "radicals_formed": "CC(=O)Oc1nc2ccc(S)[c]c2[nH]1 + [H] (hydrogen atom)", "bond_dissociation_enthalpy_kj_per_mol": 477}
{"bond": "C-H", "radicals_formed": "CC(=O)Oc1nc2c[c]c(S)cc2[nH]1 + [H] (hydrogen atom)", "bond_dissociation_enthalpy_kj_per_mol": 474}
{"bond": "C-O", "radicals_formed": "CC([O])=O + Sc1ccc2n[c][nH]c2c1", "bond_dissociation_enthalpy_kj_per_mol": 445}
{"bond": "C-H", "radicals_formed": "[CH2]C(=O)Oc1nc2ccc(S)cc2[nH]1 + [H] (hydrogen atom)", "bond_dissociation_enthalpy_kj_per_mol": 411}
{"bond": "C-C", "radicals_formed": "[CH3] (methyl radical) + O=[C]Oc1nc2ccc(S)cc2[nH]1", "bond_dissociation_enthalpy_kj_per_mol": 403}
{"bond": "N-H", "radicals_formed": "CC(=O)OC1=Nc2ccc(S)cc2[N]1 + [H] (hydrogen atom)", "bond_dissociation_enthalpy_kj_per_mol": 399}
{"bond": "C-S", "radicals_formed": "CC(=O)Oc1nc2cc[c]cc2[nH]1 + [SH] (sulfanyl radical)", "bond_dissociation_enthalpy_kj_per_mol": 367}
{"bond": "S-H", "radicals_formed": "CC(=O)Oc1nc2ccc([S])cc2[nH]1 + [H] (hydrogen atom)", "bond_dissociation_enthalpy_kj_per_mol": 327}
{"bond": "C-O", "radicals_formed": "C[C]=O (acetyl radical) + [O]c1nc2ccc(S)cc2[nH]1", "bond_dissociation_enthalpy_kj_per_mol": 271}

## c1ccc(CCSSCc2ccncc2)cc1

{"bond": "C-H", "radicals_formed": "[c]1cnccc1CSSCCc1ccccc1 + [H] (hydrogen atom)", "bond_dissociation_enthalpy_kj_per_mol": 476}
{"bond": "C-H", "radicals_formed": "[c]1ccc(CCSSCc2ccncc2)cc1 + [H] (hydrogen atom)", "bond_dissociation_enthalpy_kj_per_mol": 472}
{"bond": "C-H", "radicals_formed": "[c]1ccccc1CCSSCc1ccncc1 + [H] (hydrogen atom)", "bond_dissociation_enthalpy_kj_per_mol": 471}
{"bond": "C-H", "radicals_formed": "[c]1cccc(CCSSCc2ccncc2)c1 + [H] (hydrogen atom)", "bond_dissociation_enthalpy_kj_per_mol": 471}
{"bond": "C-H", "radicals_formed": "[c]1cc(CSSCCc2ccccc2)ccn1 + [H] (hydrogen atom)", "bond_dissociation_enthalpy_kj_per_mol": 449}
{"bond": "C-C", "radicals_formed": "[c]1ccccc1 (phenyl radical) + [CH2]CSSCc1ccncc1", "bond_dissociation_enthalpy_kj_per_mol": 431}
{"bond": "C-C", "radicals_formed": "[CH2]SSCCc1ccccc1 + [c]1ccncc1", "bond_dissociation_enthalpy_kj_per_mol": 414}
{"bond": "C-H", "radicals_formed": "[CH](Cc1ccccc1)SSCc1ccncc1 + [H] (hydrogen atom)", "bond_dissociation_enthalpy_kj_per_mol": 393}
{"bond": "C-H", "radicals_formed": "[CH](CSSCc1ccncc1)c1ccccc1 + [H] (hydrogen atom)", "bond_dissociation_enthalpy_kj_per_mol": 364}
{"bond": "C-H", "radicals_formed": "[CH](SSCCc1ccccc1)c1ccncc1 + [H] (hydrogen atom)", "bond_dissociation_enthalpy_kj_per_mol": 361}
{"bond": "C-C", "radicals_formed": "[CH2]c1ccccc1 (benzyl radical) + [CH2]SSCc1ccncc1", "bond_dissociation_enthalpy_kj_per_mol": 310}
{"bond": "S-S", "radicals_formed": "[S]CCc1ccccc1 + [S]Cc1ccncc1", "bond_dissociation_enthalpy_kj_per_mol": 290}
{"bond": "C-S", "radicals_formed": "[CH2]Cc1ccccc1 + [S]SCc1ccncc1", "bond_dissociation_enthalpy_kj_per_mol": 262}
{"bond": "C-S", "radicals_formed": "[S]SCCc1ccccc1 + [CH2]c1ccncc1", "bond_dissociation_enthalpy_kj_per_mol": 208}

## CC(=O)CC(=O)Nc1cccc(C)c1

{"bond": "C-H", "radicals_formed": "CC(=O)CC(=O)Nc1[c]ccc(C)c1 + [H] (hydrogen atom)", "bond_dissociation_enthalpy_kj_per_mol": 476}
{"bond": "C-H", "radicals_formed": "CC(=O)CC(=O)Nc1[c]c(C)ccc1 + [H] (hydrogen atom)", "bond_dissociation_enthalpy_kj_per_mol": 475}
{"bond": "C-H", "radicals_formed": "CC(=O)CC(=O)Nc1cc[c]c(C)c1 + [H] (hydrogen atom)", "bond_dissociation_enthalpy_kj_per_mol": 474}
{"bond": "C-N", "radicals_formed": "CC(=O)CC([NH])=O + Cc1c[c]ccc1", "bond_dissociation_enthalpy_kj_per_mol": 471}
{"bond": "C-H", "radicals_formed": "CC(=O)CC(=O)Nc1c[c]cc(C)c1 + [H] (hydrogen atom)", "bond_dissociation_enthalpy_kj_per_mol": 471}
{"bond": "C-C", "radicals_formed": "CC(=O)CC(=O)Nc1c[c]ccc1 + [CH3] (methyl radical)", "bond_dissociation_enthalpy_kj_per_mol": 432}
{"bond": "N-H", "radicals_formed": "CC(=O)CC(=O)[N]c1cccc(C)c1 + [H] (hydrogen atom)", "bond_dissociation_enthalpy_kj_per_mol": 414}
{"bond": "C-H", "radicals_formed": "[CH2]C(=O)CC(=O)Nc1cccc(C)c1 + [H] (hydrogen atom)", "bond_dissociation_enthalpy_kj_per_mol": 402}
{"bond": "C-H", "radicals_formed": "CC(=O)[CH]C(=O)Nc1cccc(C)c1 + [H] (hydrogen atom)", "bond_dissociation_enthalpy_kj_per_mol": 378}
{"bond": "C-H", "radicals_formed": "[CH2]c1cccc(NC(=O)CC(C)=O)c1 + [H] (hydrogen atom)", "bond_dissociation_enthalpy_kj_per_mol": 375}
{"bond": "C-C", "radicals_formed": "[CH3] (methyl radical) + Cc1cccc(NC(=O)C[C]=O)c1", "bond_dissociation_enthalpy_kj_per_mol": 362}
{"bond": "C-N", "radicals_formed": "CC(=O)C[C]=O + Cc1cccc([NH])c1", "bond_dissociation_enthalpy_kj_per_mol": 361}
{"bond": "C-C", "radicals_formed": "[CH2]C(C)=O + Cc1cccc(N[C]=O)c1", "bond_dissociation_enthalpy_kj_per_mol": 347}
{"bond": "C-C", "radicals_formed": "C[C]=O (acetyl radical) + [CH2]C(=O)Nc1cccc(C)c1", "bond_dissociation_enthalpy_kj_per_mol": 339}

## N#CCCC(F)CC(=O)O

{"bond": "C-C", "radicals_formed": "[C]#N + [CH2]CC(F)CC(=O)O", "bond_dissociation_enthalpy_kj_per_mol": 505}
{"bond": "C-F", "radicals_formed": "N#CCC[CH]CC(=O)O + [F] (fluorine atom)", "bond_dissociation_enthalpy_kj_per_mol": 478}
{"bond": "O-H", "radicals_formed": "N#CCCC(F)CC([O])=O + [H] (hydrogen atom)", "bond_dissociation_enthalpy_kj_per_mol": 465}
{"bond": "C-O", "radicals_formed": "N#CCCC(F)C[C]=O + [OH] (hydroxyl radical)", "bond_dissociation_enthalpy_kj_per_mol": 462}
{"bond": "C-H", "radicals_formed": "N#CC[CH]C(F)CC(=O)O + [H] (hydrogen atom)", "bond_dissociation_enthalpy_kj_per_mol": 425}
{"bond": "C-H", "radicals_formed": "N#CCC[C](F)CC(=O)O + [H] (hydrogen atom)", "bond_dissociation_enthalpy_kj_per_mol": 414}
{"bond": "C-H", "radicals_formed": "N#CCCC(F)[CH]C(=O)O + [H] (hydrogen atom)", "bond_dissociation_enthalpy_kj_per_mol": 403}
{"bond": "C-H", "radicals_formed": "N#C[CH]CC(F)CC(=O)O + [H] (hydrogen atom)", "bond_dissociation_enthalpy_kj_per_mol": 393}
{"bond": "C-C", "radicals_formed": "[CH2]CC#N + O=C(O)C[CH]F", "bond_dissociation_enthalpy_kj_per_mol": 391}
{"bond": "C-C", "radicals_formed": "[CH2]C(F)CCC#N + O=[C]O", "bond_dissociation_enthalpy_kj_per_mol": 389}
{"bond": "C-C", "radicals_formed": "N#CCC[CH]F + [CH2]C(=O)O", "bond_dissociation_enthalpy_kj_per_mol": 367}
{"bond": "C-C", "radicals_formed": "[CH2]C#N + [CH2]C(F)CC(=O)O", "bond_dissociation_enthalpy_kj_per_mol": 352}

## CS(=O)(=O)C(O)(O)Cc1ccco1

{"bond": "C-H", "radicals_formed": "CS(=O)(=O)C(O)(O)Cc1[c]cco1 + [H] (hydrogen atom)", "bond_dissociation_enthalpy_kj_per_mol": 507}
{"bond": "C-H", "radicals_formed": "CS(=O)(=O)C(O)(O)Cc1cc[c]o1 + [H] (hydrogen atom)", "bond_dissociation_enthalpy_kj_per_mol": 504}
{"bond": "C-H", "radicals_formed": "CS(=O)(=O)C(O)(O)Cc1c[c]co1 + [H] (hydrogen atom)", "bond_dissociation_enthalpy_kj_per_mol": 503}
{"bond": "C-C", "radicals_formed": "[CH2]C(O)(O)S(C)(=O)=O + [c]1ccco1", "bond_dissociation_enthalpy_kj_per_mol": 478}
{"bond": "C-H", "radicals_formed": "[CH2]S(=O)(=O)C(O)(O)Cc1ccco1 + [H] (hydrogen atom)", "bond_dissociation_enthalpy_kj_per_mol": 438}
{"bond": "C-O", "radicals_formed": "CS(=O)(=O)[C](O)Cc1ccco1 + [OH] (hydroxyl radical)", "bond_dissociation_enthalpy_kj_per_mol": 401}
{"bond": "C-H", "radicals_formed": "CS(=O)(=O)C(O)(O)[CH]c1ccco1 + [H] (hydrogen atom)", "bond_dissociation_enthalpy_kj_per_mol": 370}
{"bond": "C-C", "radicals_formed": "CS(=O)(=O)[C](O)O + [CH2]c1ccco1", "bond_dissociation_enthalpy_kj_per_mol": 312}
{"bond": "C-S", "radicals_formed": "[CH3] (methyl radical) + O=[S](=O)C(O)(O)Cc1ccco1", "bond_dissociation_enthalpy_kj_per_mol": 290}
{"bond": "C-S", "radicals_formed": "C[S](=O)=O + O[C](O)Cc1ccco1", "bond_dissociation_enthalpy_kj_per_mol": 284}

## [N-]=[N+]=CC1CCCC1Br

{"bond": "C-H", "radicals_formed": "[N-]=[N+]=CC1[CH]CCC1Br + [H] (hydrogen atom)", "bond_dissociation_enthalpy_kj_per_mol": 407}
{"bond": "C-H", "radicals_formed": "[N-]=[N+]=CC1C[CH]CC1Br + [H] (hydrogen atom)", "bond_dissociation_enthalpy_kj_per_mol": 406}
{"bond": "C-H", "radicals_formed": "[N-]=[N+]=[C]C1CCCC1Br + [H] (hydrogen atom)", "bond_dissociation_enthalpy_kj_per_mol": 404}
{"bond": "C-H", "radicals_formed": "[N-]=[N+]=CC1CCC[C]1Br + [H] (hydrogen atom)", "bond_dissociation_enthalpy_kj_per_mol": 404}
{"bond": "C-H", "radicals_formed": "[N-]=[N+]=CC1CC[CH]C1Br + [H] (hydrogen atom)", "bond_dissociation_enthalpy_kj_per_mol": 395}
{"bond": "C-C", "radicals_formed": "[CH]=[N+]=[N-] + BrC1[CH]CCC1", "bond_dissociation_enthalpy_kj_per_mol": 336}
{"bond": "C-H", "radicals_formed": "[N-]=[N+]=C[C]1CCCC1Br + [H] (hydrogen atom)", "bond_dissociation_enthalpy_kj_per_mol": 324}
{"bond": "C-Br", "radicals_formed": "[N-]=[N+]=CC1[CH]CCC1 + [Br] (bromine atom)", "bond_dissociation_enthalpy_kj_per_mol": 292}